Proton affinities (computed, gas phase, 298.15 K, ±0.5 kcal/mol)

**O=C(O)c1nc(O)ns1**

| ion formed | atom | proton affinity (kcal/mol) |
| --- | --- | --- |
| O=C(O)c1[nH+]c(O)ns1 | N | 203.9 |
| O=C(O)c1nc(O)[nH+]s1 | N | 200.5 |
| OC(=[OH+])c1nc(O)ns1 | O | 188.4 |
| O=C([OH2+])c1nc(O)ns1 | O | 169.3 |
| O=C(O)c1nc([OH2+])ns1 | O | 161.9 |

**C#Cc1ccc2ccc(C(C)(C)C)cc2n1**

| ion formed | atom | proton affinity (kcal/mol) |
| --- | --- | --- |
| C#Cc1ccc2ccc(C(C)(C)C)cc2[nH+]1 | N | 231.7 |

**CC(C)(C)c1ccccc1COC1(C(O)c2ccccn2)CCC1**

| ion formed | atom | proton affinity (kcal/mol) |
| --- | --- | --- |
| CC(C)(C)c1ccccc1COC1(C(O)c2cccc[nH+]2)CCC1 | N | 236.4 |

**C=CC1NC1C=O**

| ion formed | atom | proton affinity (kcal/mol) |
| --- | --- | --- |
| C=CC1[NH2+]C1C=O | N | 214.1 |
| C=CC1NC1C=[OH+] | O | 197.0 |

**COc1ccc(COC=O)cc1**

| ion formed | atom | proton affinity (kcal/mol) |
| --- | --- | --- |
| COc1ccc(COC=[OH+])cc1 | O | 198.5 |
| C[OH+]c1ccc(COC=O)cc1 | O | 186.6 |

**CC(=O)c1ccc2cccc(C(=O)O)c2c1**

| ion formed | atom | proton affinity (kcal/mol) |
| --- | --- | --- |
| CC(=[OH+])c1ccc2cccc(C(=O)O)c2c1 | O | 208.6 |
| CC(=O)c1ccc2cccc(C(O)=[OH+])c2c1 | O | 199.9 |

**Nc1ncns1**

| ion formed | atom | proton affinity (kcal/mol) |
| --- | --- | --- |
| Nc1[nH+]cns1 | N | 212.6 |
| Nc1nc[nH+]s1 | N | 212.0 |
| [NH3+]c1ncns1 | N | 188.6 |

**C1CC2CNC2CN1**

| ion formed | atom | proton affinity (kcal/mol) |
| --- | --- | --- |
| C1CC2C[NH2+]C2CN1 | N | 235.2 |
| C1CC2CNC2C[NH2+]1 | N | 234.9 |